Computed conformers of Nc1ccc(/C=C(/O)CCc2ccccc2)cc1 (gas phase, atoms numbered as in the SMILES, hydrogens last, machine-learned potential, ±0.4 kJ/mol)

conformer: shape, energy above the lowest (kJ/mol)
1: H19-N1-C2-C3 -157°; C4-C5-C6-C7 55°; C6-C7-O8-H24 1°; C6-C7-C9-C10 101°; C7-C9-C10-C11 -66°, 0.0
2: H19-N1-C2-C3 28°; C4-C5-C6-C7 -64°; C6-C7-O8-H24 -2°; C6-C7-C9-C10 -107°; C7-C9-C10-C11 63°, 0.0
3: H19-N1-C2-C3 -156°; C4-C5-C6-C7 75°; C6-C7-O8-H24 2°; C6-C7-C9-C10 109°; C7-C9-C10-C11 -64°, 0.3
4: H19-N1-C2-C3 27°; C4-C5-C6-C7 137°; C6-C7-O8-H24 -3°; C6-C7-C9-C10 -125°; C7-C9-C10-C11 178°, 5.5
5: H19-N1-C2-C3 156°; C4-C5-C6-C7 52°; C6-C7-O8-H24 2°; C6-C7-C9-C10 114°; C7-C9-C10-C11 -178°, 5.8